Distorted molecules: computed positions (Å), relaxed positions (Å), forces (kcal/mol/Å, ±0.2) and work on the way back, half of force times distance (kcal/mol); atoms in the order of the SMILES, hydrogens last

# O=C(O)[C@@H](CO)C[N+](=O)[O-]

O1: at (2.045, 1.229, 0.807); relaxed (2.027, 1.249, 0.782); force (-39.5, -38.6, -79.6); work (1.0)
C2: at (1.505, 0.806, -0.268); relaxed (1.514, 0.858, -0.233); force (64.2, 65.2, 91.7); work (3.6)
O3: at (2.180, 0.741, -1.406); relaxed (2.167, 0.772, -1.404); force (-3.2, -6.7, -8.8); work (-0.1)
C4: at (0.090, 0.491, -0.388); relaxed (0.073, 0.425, -0.363); force (-6.4, -101.2, 84.3); work (4.4)
C5: at (-0.045, -0.997, -0.873); relaxed (-0.032, -1.003, -0.915); force (30.5, 38.8, -77.9); work (1.7)
O6: at (0.502, -1.924, -0.046); relaxed (0.492, -1.955, -0.017); force (-48.5, -28.1, 67.1); work (1.7)
C7: at (-0.601, 0.544, 1.053); relaxed (-0.571, 0.580, 1.008); force (23.9, 77.7, -57.0); work (3.0)
N8: at (-1.952, 0.074, 0.945); relaxed (-1.964, 0.056, 0.948); force (-3.6, -98.1, 18.2); work (0.9)
O9: at (-2.104, -1.171, 1.189); relaxed (-2.129, -1.127, 1.231); force (6.3, 39.8, -6.2); work (0.7)
O10: at (-2.842, 0.777, 0.589); relaxed (-2.843, 0.815, 0.580); force (-19.3, 30.3, -9.9); work (0.6)
H11: at (3.089, 1.008, -1.230); relaxed (3.074, 1.057, -1.237); force (1.8, 1.0, 4.2); work (0.0)
H12: at (-0.397, 1.050, -1.057); relaxed (-0.407, 1.096, -1.080); force (-39.1, 55.8, -57.8); work (2.1)
H13: at (0.560, -1.043, -1.837); relaxed (0.549, -1.066, -1.831); force (-19.1, 1.6, 23.0); work (0.2)
H14: at (-1.072, -1.162, -1.167); relaxed (-1.074, -1.220, -1.159); force (-9.5, -6.5, 4.4); work (0.2)
H15: at (-0.260, -2.106, 0.618); relaxed (-0.194, -2.152, 0.629); force (47.6, 3.2, -29.2); work (1.3)
H16: at (0.010, -0.003, 1.700); relaxed (-0.044, -0.006, 1.753); force (8.3, -20.1, 27.1); work (0.5)
H17: at (-0.686, 1.614, 1.308); relaxed (-0.635, 1.619, 1.308); force (5.8, -14.0, 6.6); work (0.1)

Sum of the work: 22.0 kcal/mol. Energy above the relaxed shape: 22.5 kcal/mol

# O=[N+]([O-])c1cccc(CCl)c1

O1: at (2.458, -1.064, -2.052); relaxed (2.341, -0.890, -2.192); force (40.3, 77.8, 9.0); work (3.8)
N2: at (1.378, -1.508, -1.827); relaxed (1.353, -1.533, -1.869); force (32.1, -112.4, -52.3); work (2.1)
O3: at (1.234, -2.701, -2.287); relaxed (1.078, -2.647, -2.286); force (-56.2, 43.6, 34.4); work (5.6)
C4: at (0.407, -0.836, -0.946); relaxed (0.429, -0.921, -0.902); force (177.4, 20.3, -93.6); work (-1.0)
C5: at (-0.489, -1.578, -0.548); relaxed (-0.726, -1.605, -0.561); force (-256.7, -45.1, 105.2); work (30.3)
C6: at (-1.547, -0.989, 0.231); relaxed (-1.593, -1.014, 0.349); force (18.5, 3.4, 33.0); work (1.5)
C7: at (-1.287, 0.235, 0.853); relaxed (-1.290, 0.224, 0.901); force (32.7, -20.1, -11.9); work (-0.2)
C8: at (-0.052, 0.875, 0.665); relaxed (-0.120, 0.895, 0.548); force (59.7, 2.8, -92.5); work (3.4)
C9: at (0.356, 2.302, 1.074); relaxed (0.213, 2.214, 1.168); force (-125.9, -83.7, 117.5); work (18.2)
Cl10: at (1.222, 2.097, 2.733); relaxed (1.138, 1.986, 2.688); force (-8.4, 13.1, -30.3); work (0.3)
C11: at (0.819, 0.279, -0.376); relaxed (0.751, 0.315, -0.369); force (-29.3, 98.3, 77.7); work (3.0)
H12: at (-0.950, -2.408, -0.854); relaxed (-0.928, -2.566, -1.005); force (4.5, -87.1, -48.4); work (10.6)
H13: at (-2.499, -1.528, 0.530); relaxed (-2.504, -1.524, 0.627); force (34.4, 11.9, -16.6); work (-0.9)
H14: at (-1.944, 0.508, 1.602); relaxed (-1.966, 0.676, 1.614); force (-31.0, 27.6, 27.4); work (2.8)
H15: at (-0.705, 2.712, 1.342); relaxed (-0.681, 2.769, 1.435); force (51.1, 1.9, -6.6); work (0.4)
H16: at (0.841, 2.913, 0.449); relaxed (0.837, 2.817, 0.516); force (49.8, 40.2, -52.5); work (-3.8)
H17: at (1.739, 0.724, -0.687); relaxed (1.668, 0.804, -0.664); force (7.0, 7.7, 0.4); work (0.1)

Sum of the work: 76.2 kcal/mol. Energy above the relaxed shape: 77.4 kcal/mol

# C=C(C)/C=C(\C)C(=O)O

C1: at (-1.016, -1.813, 0.728); relaxed (-1.016, -1.813, 0.728); force (0.8, 1.6, -2.6); work (0.0)
C2: at (-0.130, -1.405, -0.189); relaxed (-0.130, -1.405, -0.189); force (-1.7, -11.1, -0.7); work (0.0)
C3: at (0.777, -2.367, -0.902); relaxed (0.777, -2.367, -0.902); force (-0.5, 0.2, 1.0); work (0.0)
C4: at (-0.016, -0.003, -0.616); relaxed (-0.016, -0.003, -0.616); force (4.0, -231.4, -170.7); work (0.0)
C5: at (-0.028, 0.961, 0.072); relaxed (-0.030, 1.093, 0.165); force (-3.7, 314.7, 233.2); work (31.6)
C6: at (-0.138, 1.114, 1.658); relaxed (-0.138, 1.114, 1.658); force (0.8, -27.2, -33.2); work (0.0)
C7: at (0.101, 2.429, -0.465); relaxed (0.101, 2.429, -0.465); force (-0.1, -29.3, -12.2); work (0.0)
O8: at (0.130, 3.465, 0.155); relaxed (0.130, 3.465, 0.155); force (-1.8, -19.5, 0.9); work (0.0)
O9: at (0.186, 2.410, -1.814); relaxed (0.186, 2.410, -1.814); force (0.4, 6.1, -1.6); work (0.0)
H10: at (-1.697, -1.122, 1.204); relaxed (-1.697, -1.122, 1.204); force (0.2, -0.2, -0.1); work (0.0)
H11: at (-1.093, -2.857, 0.994); relaxed (-1.093, -2.857, 0.994); force (0.2, -0.2, 0.3); work (0.0)
H12: at (0.612, -2.321, -1.980); relaxed (0.612, -2.321, -1.980); force (-0.1, 0.2, -0.1); work (0.0)
H13: at (1.823, -2.113, -0.728); relaxed (1.823, -2.113, -0.728); force (0.3, 0.0, 0.0); work (0.0)
H14: at (0.605, -3.388, -0.570); relaxed (0.605, -3.388, -0.570); force (0.3, -0.1, 0.1); work (0.0)
H15: at (0.133, 0.148, -1.679); relaxed (0.133, 0.148, -1.679); force (-0.7, -4.7, -3.9); work (0.0)
H16: at (-1.151, 1.370, 1.971); relaxed (-1.151, 1.370, 1.971); force (0.0, -0.6, -4.8); work (0.0)
H17: at (0.520, 1.879, 2.064); relaxed (0.520, 1.879, 2.064); force (1.8, -0.4, -9.1); work (0.0)
H18: at (0.115, 0.145, 2.079); relaxed (0.115, 0.145, 2.079); force (-0.4, 1.4, 5.7); work (0.0)
H19: at (0.269, 3.334, -2.078); relaxed (0.269, 3.334, -2.078); force (0.1, 0.6, -2.1); work (0.0)

Sum of the work: 31.6 kcal/mol. Energy above the relaxed shape: 28.3 kcal/mol

# C/N=C(/CCO)C(=O)OC

C1: at (2.075, -1.070, 0.912); relaxed (2.066, -1.067, 0.950); force (-14.3, 4.0, 44.5); work (0.9)
N2: at (0.908, -0.241, 1.272); relaxed (0.909, -0.232, 1.219); force (3.1, -1.2, -49.5); work (1.3)
C3: at (0.180, 0.144, 0.282); relaxed (0.145, 0.168, 0.286); force (-24.6, 17.1, 42.9); work (0.7)
C4: at (-1.063, 1.020, 0.601); relaxed (-1.058, 1.021, 0.587); force (13.6, -14.3, -15.1); work (0.1)
C5: at (-1.058, 1.579, 2.021); relaxed (-1.080, 1.542, 2.014); force (-31.4, -50.5, -12.0); work (1.3)
O6: at (-1.223, 0.494, 2.948); relaxed (-1.208, 0.505, 2.963); force (8.7, 12.0, -3.4); work (0.1)
C7: at (0.410, -0.163, -1.161); relaxed (0.374, -0.143, -1.175); force (-26.8, -10.0, -19.0); work (0.5)
O8: at (1.421, 0.027, -1.773); relaxed (1.402, 0.058, -1.770); force (8.4, 1.6, -1.8); work (-0.1)
O9: at (-0.739, -0.649, -1.736); relaxed (-0.734, -0.646, -1.733); force (18.0, 10.4, 3.1); work (0.1)
C10: at (-0.621, -0.922, -3.154); relaxed (-0.614, -0.938, -3.134); force (-5.4, 3.5, 1.0); work (0.0)
H11: at (2.105, -1.480, -0.068); relaxed (2.104, -1.481, -0.056); force (-2.8, -4.7, -17.3); work (-0.1)
H12: at (2.053, -1.849, 1.667); relaxed (2.071, -1.874, 1.680); force (7.8, -7.8, -2.9); work (0.1)
H13: at (2.945, -0.470, 1.100); relaxed (2.962, -0.470, 1.112); force (12.0, 4.9, -1.0); work (0.1)
H14: at (-1.074, 1.839, -0.117); relaxed (-1.075, 1.860, -0.116); force (-0.5, 3.4, -3.4); work (0.0)
H15: at (-1.964, 0.410, 0.385); relaxed (-1.956, 0.431, 0.389); force (9.6, 8.0, 7.2); work (0.1)
H16: at (-0.167, 2.109, 2.204); relaxed (-0.175, 2.128, 2.198); force (25.0, 18.5, 7.1); work (0.1)
H17: at (-1.931, 2.204, 2.116); relaxed (-1.938, 2.196, 2.146); force (-2.5, 8.1, 5.8); work (0.1)
H18: at (-0.412, -0.024, 2.827); relaxed (-0.408, -0.023, 2.857); force (-5.7, 2.0, 2.4); work (0.0)
H19: at (-1.598, -1.331, -3.455); relaxed (-1.573, -1.348, -3.426); force (12.5, 4.6, 4.4); work (0.2)
H20: at (0.178, -1.643, -3.302); relaxed (0.183, -1.657, -3.300); force (-1.4, -1.1, -3.0); work (0.0)
H21: at (-0.388, -0.009, -3.729); relaxed (-0.396, -0.029, -3.686); force (-3.4, -8.6, 10.0); work (0.3)

Sum of the work: 5.9 kcal/mol. Energy above the relaxed shape: 6.0 kcal/mol